Computed positions (Å), displacements from the relaxed shape (Å), forces (eV/Å, ±0.009) and work on the way back, half of force times distance (eV), distorted molecules. Atoms in the order of the SMILES, hydrogens last

C=CCN/C=C/c1cccs1

Positions:
C1 -3.852 -1.404 -1.835
C2 -3.170 -1.912 -0.741
C3 -2.043 -0.927 -0.349
N4 -0.788 -1.666 -0.248
C5 0.501 -0.906 -0.010
C6 0.493 0.433 0.498
C7 1.861 1.041 0.835
C8 2.088 2.112 1.167
C9 3.441 2.443 1.422
C10 4.138 1.430 0.883
S11 3.320 0.118 0.436
H12 -3.858 -0.603 -2.388
H13 -4.916 -2.296 -1.869
H14 -3.312 -2.597 0.117
H15 -1.811 0.040 -0.886
H16 -2.234 -0.565 0.668
H17 -0.877 -2.262 -1.276
H18 1.335 -1.614 -0.408
H19 -0.308 0.799 0.534
H20 1.313 2.758 1.336
H21 3.724 3.498 1.657
H22 5.234 1.216 1.094

Displacements:
C1 0.138 0.126 -0.121
C2 0.005 -0.173 -0.059
C3 -0.017 -0.081 -0.004
N4 -0.006 -0.077 0.154
C5 0.094 0.025 0.154
C6 -0.046 0.129 0.142
C7 0.048 0.116 0.170
C8 0.076 -0.099 0.063
C9 0.059 -0.092 0.116
C10 -0.073 -0.060 -0.139
S11 -0.009 0.010 -0.076
H12 -0.004 0.075 -0.020
H13 -0.100 -0.103 0.056
H14 0.009 0.002 0.155
H15 0.201 0.018 0.131
H16 -0.095 -0.099 -0.005
H17 -0.135 -0.008 -0.119
H18 0.049 -0.095 -0.008
H19 0.025 -0.105 -0.041
H20 0.117 -0.140 0.065
H21 -0.009 0.001 0.012
H22 -0.051 -0.236 0.012

Forces:
C1 -4.237 -10.760 5.911
C2 1.401 5.255 -1.365
C3 1.193 0.602 1.690
N4 1.344 -1.150 -3.402
C5 -2.131 -0.028 -0.986
C6 13.788 -9.742 -2.168
C7 -6.469 -19.213 -7.217
C8 3.649 16.608 6.215
C9 -0.004 2.414 -0.964
C10 6.066 1.058 2.320
S11 -2.438 -2.097 -0.574
H12 0.651 4.033 -2.746
H13 2.781 3.166 -0.869
H14 -0.606 -0.220 -1.578
H15 -1.096 -1.025 -0.452
H16 -0.324 -0.034 0.130
H17 1.519 1.962 3.622
H18 -1.084 1.871 1.336
H19 -11.315 6.053 1.165
H20 -1.663 1.876 0.595
H21 0.246 -1.446 0.083
H22 -1.270 0.819 -0.748

Work:
C1 1.328
C2 0.411
C3 0.038
N4 0.222
C5 0.176
C6 1.099
C7 1.883
C8 0.488
C9 0.167
C10 0.414
S11 -0.022
H12 -0.177
H13 0.326
H14 0.125
H15 0.149
H16 -0.017
H17 0.326
H18 0.121
H19 0.483
H20 0.209
H21 0.001
H22 0.069

Sum of the work: 7.820 eV. Energy above the relaxed shape: 7.631 eV

Nc1ccc(-c2cccc(C[C@H]3CO3)c2)cc1

Positions:
N1 3.522 0.663 -4.113
C2 2.604 0.399 -3.234
C3 2.218 -0.992 -3.262
C4 1.216 -1.429 -2.276
C5 0.575 -0.420 -1.322
C6 -0.347 -0.834 -0.510
C7 -1.282 -1.817 -0.892
C8 -2.313 -2.189 0.124
C9 -2.365 -1.617 1.450
C10 -1.315 -0.921 1.852
C11 -1.442 -0.084 3.141
C12 -1.826 1.342 3.152
C13 -1.198 2.329 4.008
O14 -0.667 2.293 2.628
C15 -0.445 -0.229 0.833
C16 1.020 0.911 -1.445
C17 2.181 1.252 -2.383
H18 3.596 0.131 -4.932
H19 3.727 1.769 -4.345
H20 2.716 -1.666 -3.946
H21 0.857 -2.410 -2.389
H22 -1.356 -2.307 -1.844
H23 -3.140 -2.935 -0.041
H24 -3.034 -2.012 2.186
H25 -2.013 -0.703 3.936
H26 -0.262 -0.157 3.653
H27 -2.606 1.576 2.570
H28 -1.652 3.347 4.328
H29 -0.413 2.026 4.842
H30 0.415 0.442 1.055
H31 0.725 1.559 -0.856
H32 2.292 2.338 -2.384

Displacements:
N1 -0.121 -0.067 0.009
C2 -0.017 0.051 0.016
C3 0.026 -0.012 -0.069
C4 -0.006 -0.060 0.006
C5 -0.076 0.034 0.072
C6 0.030 0.038 -0.092
C7 0.063 0.006 -0.138
C8 -0.007 0.017 -0.047
C9 -0.047 0.026 0.006
C10 0.049 -0.227 0.052
C11 -0.075 -0.024 -0.025
C12 -0.103 -0.058 0.045
C13 -0.064 -0.041 -0.019
O14 0.017 0.011 -0.043
C15 -0.045 0.091 -0.030
C16 -0.065 0.039 0.014
C17 0.129 -0.018 -0.012
H18 -0.124 -0.025 0.013
H19 0.088 0.061 0.013
H20 0.082 0.046 -0.089
H21 -0.065 -0.003 -0.146
H22 0.000 -0.062 -0.094
H23 -0.087 0.004 0.061
H24 0.036 -0.067 0.023
H25 0.072 -0.131 0.127
H26 0.121 -0.005 0.026
H27 0.086 -0.056 -0.107
H28 0.018 0.069 0.057
H29 0.004 -0.001 0.079
H30 0.064 0.036 -0.092
H31 0.079 -0.051 -0.055
H32 -0.074 0.033 0.022

Forces:
N1 4.523 6.283 -3.379
C2 -0.143 -5.431 -1.592
C3 -3.167 -0.037 3.858
C4 1.777 4.043 -1.750
C5 7.614 1.833 -7.752
C6 -6.276 -1.526 6.786
C7 -3.140 -0.763 3.976
C8 0.326 0.208 -0.722
C9 -0.291 -3.466 -2.985
C10 2.413 7.572 -0.674
C11 4.023 -3.302 3.570
C12 4.075 0.194 -0.200
C13 1.871 1.797 1.400
O14 -1.676 -1.090 2.178
C15 0.009 -3.588 -0.472
C16 5.703 -7.547 -6.806
C17 -6.350 3.530 6.213
H18 -0.020 -0.742 -0.920
H19 -0.771 -3.944 0.893
H20 -0.228 -0.078 0.062
H21 -0.363 -1.165 0.433
H22 0.296 0.114 -0.295
H23 1.166 0.831 -0.522
H24 -0.665 -0.046 0.074
H25 0.433 1.108 -1.241
H26 -3.146 0.504 -1.237
H27 -3.199 1.012 -1.498
H28 0.316 -1.950 -0.880
H29 -1.699 0.160 -1.903
H30 -1.149 -0.484 0.422
H31 -3.064 6.376 5.384
H32 0.799 -0.404 -0.424

Work:
N1 0.499
C2 0.150
C3 0.174
C4 0.132
C5 0.537
C6 0.435
C7 0.376
C8 -0.018
C9 0.047
C10 0.818
C11 0.156
C12 0.220
C13 0.110
O14 0.067
C15 0.156
C16 0.380
C17 0.479
H18 -0.005
H19 0.148
H20 0.014
H21 0.018
H22 -0.010
H23 0.065
H24 0.010
H25 0.136
H26 0.208
H27 0.086
H28 0.090
H29 0.079
H30 0.065
H31 0.432
H32 0.041

Sum of the work: 6.094 eV. Energy above the relaxed shape: 6.173 eV

CC(C)(C)CC[C@H](Br)c1ccc(Cl)cc1

Positions:
C1 0.322 -2.851 -1.329
C2 0.774 -1.417 -1.602
C3 2.193 -1.237 -1.068
C4 0.757 -1.170 -3.109
C5 -0.201 -0.476 -0.879
C6 0.090 1.014 -1.031
C7 -0.930 1.850 -0.274
Br8 -0.617 3.528 -0.588
C9 -0.951 1.617 1.206
C10 -2.140 1.262 1.836
C11 -2.176 0.991 3.200
C12 -1.005 1.082 3.934
Cl13 -1.033 0.745 5.632
C14 0.195 1.442 3.329
C15 0.214 1.709 1.969
H16 0.987 -3.565 -1.818
H17 -0.689 -3.020 -1.703
H18 0.328 -3.062 -0.260
H19 2.593 -0.250 -1.304
H20 2.222 -1.366 0.016
H21 2.861 -1.976 -1.513
H22 1.384 -1.902 -3.620
H23 -0.255 -1.260 -3.508
H24 1.134 -0.180 -3.361
H25 -1.213 -0.679 -1.247
H26 -0.200 -0.733 0.183
H27 0.061 1.308 -2.079
H28 1.087 1.252 -0.658
H29 -1.925 1.697 -0.683
H30 -3.052 1.191 1.257
H31 -3.098 0.714 3.687
H32 1.095 1.513 3.923
H33 1.143 2.003 1.500

Displacements:
C1 0.000 0.000 0.000
C2 0.000 0.000 0.000
C3 0.000 0.000 0.000
C4 0.000 0.000 0.000
C5 0.000 0.000 0.000
C6 0.000 0.000 0.000
C7 0.000 0.000 0.000
Br8 -0.044 -0.229 0.044
C9 0.000 0.000 0.000
C10 0.000 0.000 0.000
C11 0.000 0.000 0.000
C12 0.000 0.000 0.000
Cl13 0.000 0.000 0.000
C14 0.000 0.000 0.000
C15 0.000 0.000 0.000
H16 0.000 0.000 0.000
H17 0.000 0.000 0.000
H18 0.000 0.000 0.000
H19 0.000 0.000 0.000
H20 0.000 0.000 0.000
H21 0.000 0.000 0.000
H22 0.000 0.000 0.000
H23 0.000 0.000 0.000
H24 0.000 0.000 0.000
H25 0.000 0.000 0.000
H26 0.000 0.000 0.000
H27 0.000 0.000 0.000
H28 0.000 0.000 0.000
H29 0.000 0.000 0.000
H30 0.000 0.000 0.000
H31 0.000 0.000 0.000
H32 0.000 0.000 0.000
H33 0.000 0.000 0.000

Forces:
C1 0.013 -0.019 -0.016
C2 -0.047 -0.037 0.001
C3 0.019 0.018 0.002
C4 -0.014 -0.010 0.019
C5 0.132 -0.025 -0.111
C6 -0.102 -0.795 0.114
C7 -0.929 -4.276 0.651
Br8 1.165 6.281 -1.144
C9 -0.120 -0.605 0.289
C10 0.023 -0.035 0.030
C11 0.006 0.040 0.032
C12 -0.003 -0.001 -0.017
Cl13 0.005 -0.003 0.013
C14 -0.010 0.014 0.039
C15 -0.053 0.008 -0.020
H16 -0.004 -0.002 -0.002
H17 0.010 0.010 0.003
H18 -0.004 -0.003 0.013
H19 -0.006 -0.012 0.003
H20 -0.006 -0.003 -0.006
H21 -0.001 -0.001 0.001
H22 0.012 -0.006 -0.004
H23 -0.008 -0.002 0.002
H24 0.011 0.018 -0.004
H25 0.011 0.015 -0.002
H26 -0.003 0.007 0.020
H27 -0.022 0.033 -0.021
H28 -0.028 0.040 0.007
H29 -0.075 -0.625 0.128
H30 0.013 -0.016 -0.010
H31 -0.007 0.001 0.005
H32 -0.006 -0.001 -0.011
H33 0.027 -0.007 -0.004

Work:
C1 0.000
C2 0.000
C3 0.000
C4 0.000
C5 0.000
C6 0.000
C7 0.000
Br8 0.770
C9 0.000
C10 0.000
C11 0.000
C12 0.000
Cl13 0.000
C14 0.000
C15 0.000
H16 0.000
H17 0.000
H18 0.000
H19 0.000
H20 0.000
H21 0.000
H22 0.000
H23 0.000
H24 0.000
H25 0.000
H26 0.000
H27 0.000
H28 0.000
H29 0.000
H30 0.000
H31 0.000
H32 0.000
H33 0.000

Sum of the work: 0.770 eV. Energy above the relaxed shape: 0.633 eV

C=C/C=C(/C(=O)OC(C)=O)C(C)C

Positions:
C1 -0.237 -2.541 2.563
C2 -0.744 -1.593 1.764
C3 -0.105 -0.646 1.004
C4 -0.294 0.323 0.216
C5 0.736 1.204 -0.369
O6 0.564 2.307 -0.789
O7 2.054 0.688 -0.349
C8 2.331 -0.189 -1.353
C9 3.741 -0.680 -1.254
O10 1.527 -0.494 -2.189
C11 -1.734 0.650 -0.100
C12 -1.971 0.779 -1.606
C13 -2.208 1.897 0.648
H14 -0.875 -3.224 3.103
H15 0.832 -2.649 2.691
H16 -1.817 -1.506 1.661
H17 1.171 -0.803 1.197
H18 4.421 0.166 -1.335
H19 3.905 -1.143 -0.283
H20 3.931 -1.391 -2.049
H21 -2.331 -0.193 0.247
H22 -1.594 -0.093 -2.139
H23 -3.041 0.867 -1.799
H24 -1.479 1.662 -2.006
H25 -1.640 2.771 0.336
H26 -3.262 2.079 0.434
H27 -2.093 1.775 1.725

Displacements:
C1 0.000 0.000 0.000
C2 0.000 0.000 0.000
C3 -0.213 0.026 -0.032
C4 0.000 0.000 0.000
C5 0.000 0.000 0.000
O6 0.000 0.000 0.000
O7 0.000 0.000 0.000
C8 0.000 0.000 0.000
C9 0.000 0.000 0.000
O10 0.000 0.000 0.000
C11 0.000 0.000 0.000
C12 0.000 0.000 0.000
C13 0.000 0.000 0.000
H14 0.000 0.000 0.000
H15 0.000 0.000 0.000
H16 0.000 0.000 0.000
H17 0.000 0.000 0.000
H18 0.000 0.000 0.000
H19 0.000 0.000 0.000
H20 0.000 0.000 0.000
H21 0.000 0.000 0.000
H22 0.000 0.000 0.000
H23 0.000 0.000 0.000
H24 0.000 0.000 0.000
H25 0.000 0.000 0.000
H26 0.000 0.000 0.000
H27 0.000 0.000 0.000

Forces:
C1 0.348 0.215 -0.165
C2 -3.163 -1.199 0.849
C3 9.684 -2.872 2.703
C4 -2.956 3.578 -2.936
C5 0.461 -0.166 0.138
O6 -0.111 -0.172 0.080
O7 -0.135 0.026 -0.028
C8 0.033 -0.035 0.055
C9 0.021 0.010 0.020
O10 -0.041 0.011 0.005
C11 -0.270 0.635 -0.526
C12 -0.145 0.016 0.034
C13 -0.074 0.005 -0.054
H14 -0.043 0.068 -0.050
H15 0.047 0.029 -0.027
H16 -0.399 -0.490 0.386
H17 -3.286 0.348 -0.461
H18 -0.005 -0.013 -0.001
H19 -0.021 0.012 -0.022
H20 -0.004 0.007 0.004
H21 0.004 -0.005 0.000
H22 0.005 -0.014 -0.011
H23 0.028 0.000 -0.028
H24 0.001 0.004 -0.002
H25 -0.007 -0.003 0.001
H26 0.024 0.008 0.022
H27 0.003 -0.002 0.012

Work:
C1 0.000
C2 0.000
C3 1.112
C4 0.000
C5 0.000
O6 0.000
O7 0.000
C8 0.000
C9 0.000
O10 0.000
C11 0.000
C12 0.000
C13 0.000
H14 0.000
H15 0.000
H16 0.000
H17 0.000
H18 0.000
H19 0.000
H20 0.000
H21 0.000
H22 0.000
H23 0.000
H24 0.000
H25 0.000
H26 0.000
H27 0.000

Sum of the work: 1.112 eV. Energy above the relaxed shape: 1.252 eV